## Computed electron affinities of radicals (isolated molecules, 298.15 K, from a machine-learned potential, ±2 kJ/mol)

radical,anion,electron affinity (kJ/mol)
CC(C)(C)C1=CC(C#N)=N[N]1,CC(C)(C)c1cc(C#N)n[n-]1,354.8
[O]N1CCC(C2CC2)C1,[O-]N1CCC(C2CC2)C1,53.7
C=CC[C]1CCC(CCl)C1=O,C=CC[C-]1CCC(CCl)C1=O,201.7